Bonds broken and formed (computed, isolated molecules, 298.15 K, bond dissociation enthalpies in kJ/mol, ±2 kJ/mol)

Cc1ccc(N2CC2)cc1 + chloromethane, CCl → methane, C + Cc1ccc(N2CC2)cc1Cl; broken H-C in Cc1ccc(N2CC2)cc1 470, C-Cl in chloromethane, CCl 350; formed H-C in methane, C 438, C-Cl in Cc1ccc(N2CC2)cc1Cl 409; ΔH 820 - 847 = -27 kJ/mol

Nc1ccc(NC(=S)NCCO)cc1 + chlorine, ClCl → Nc1ccc(NC(=S)NCl)cc1 + OCCCl; broken N-C in Nc1ccc(NC(=S)NCCO)cc1 353, Cl-Cl in chlorine, ClCl 242; formed N-Cl in Nc1ccc(NC(=S)NCl)cc1 214, C-Cl in OCCCl 360; ΔH 595 - 574 = 21 kJ/mol